# Enthalpies of isomers of C12H16O2 (computed, gas phase, 298.15 K, ±0.6 kcal/mol)

| isomer | enthalpy above the lowest of these (kcal/mol) |
| --- | --- |
| OCC[C@H](O)/C=C/Cc1ccccc1 | 0.0 |
| COc1ccc(/C=C/CCCO)cc1 | 7.3 |
| CC(C)(C)[C@H](C=O)/C=C/c1ccco1 | 11.6 |
| COCC/C=C/c1ccc(OC)cc1 | 17.1 |